**Geometry and vibrations (calculated, gas phase, Å, at the energy minimum)**

N#CCC(=O)C[C@@H](O)C#N, C6H6N2O2

16
N#CCC(=O)C[C@@H](O)C#N
C 1.5053 1.4370 -0.1984
C -1.3070 -1.2532 0.2582
H -2.2582 -1.4056 -0.2489
O -0.6368 -2.4832 0.2160
C -1.6176 -0.8347 1.6452
H 1.1691 2.1897 0.5183
H -1.1332 0.7848 -0.4714
N 0.9447 2.2407 -2.6223
H 0.2085 -2.3533 0.6622
H -0.3910 -0.4246 -1.4988
C -0.5478 -0.1367 -0.4566
C 0.8028 0.1308 0.1594
C 1.2074 1.9043 -1.5485
O 1.3306 -0.6312 0.9352
H 2.5759 1.3020 -0.0650
N -1.8527 -0.4668 2.7155

Vibrational wavenumbers, cm⁻¹: 33, 48, 96, 114, 172, 216, 270, 309, 348, 400, 453, 495, 553, 575, 581, 712, 782, 828, 885, 957, 975, 1054, 1114, 1154, 1209, 1252, 1290, 1311, 1347, 1406, 1437, 1450, 1456, 1777, 2288, 2304, 3050, 3058, 3097, 3097, 3135, 3764
Zero-point energy: 304.2 kJ/mol
Entropy at 298.15 K (vibrations below 60 cm^-1 counted as 60): 419.1 J/(mol K)
Rotational constants (GHz): 2.441, 0.747, 0.731

N#CCC(=O)C[C@@H](O)CCO, C7H11NO3

22
N#CCC(=O)C[C@@H](O)CCO
H 0.7616 -0.1829 1.4929
C -0.2818 1.0966 0.4860
H 1.4896 2.1794 0.9679
C 1.0653 1.6912 0.0887
C -1.7942 -1.8435 0.2217
N 0.6398 -2.5667 -0.3944
C -0.4439 -2.2801 -0.1114
H -1.9014 -1.8470 1.3054
H -1.4549 1.2681 -1.3233
H -0.9188 1.8942 0.8720
H 2.2262 -1.1741 0.1610
C 2.0747 0.6857 -0.4433
C -2.1354 -0.4202 -0.2496
O -0.1433 0.1584 1.5434
H 1.7122 0.2033 -1.3520
C -1.0196 0.4762 -0.7165
H -2.5266 -2.5280 -0.2021
O -3.2883 -0.0695 -0.2005
O 2.3589 -0.3033 0.5498
H 0.9106 2.4627 -0.6693
H 3.0004 1.2042 -0.6965
H -0.3312 -0.1047 -1.3298

Vibrational wavenumbers, cm⁻¹: 50, 75, 86, 130, 166, 185, 234, 248, 315, 348, 352, 378, 415, 449, 499, 546, 599, 606, 681, 790, 819, 874, 928, 946, 959, 977, 994, 1075, 1099, 1113, 1179, 1218, 1236, 1260, 1270, 1300, 1308, 1352, 1364, 1396, 1398, 1433, 1440, 1470, 1484, 1493, 1527, 1782, 2298, 3039, 3044, 3056, 3070, 3081, 3083, 3097, 3131, 3137, 3661, 3785
Zero-point energy: 474.5 kJ/mol
Entropy at 298.15 K (vibrations below 60 cm^-1 counted as 60): 440.7 J/(mol K)
Rotational constants (GHz): 1.570, 0.909, 0.679

N#CC[C@@H](O)CC(=O)CCCO, C8H13NO3

25
N#CC[C@@H](O)CC(=O)CCCO
C -0.8844 -0.9295 0.6339
C -0.0521 0.1923 1.2088
C -2.1208 -0.5896 -0.1655
C 1.4099 -0.2249 1.2929
H -2.8628 -0.7472 -2.1772
O 0.3110 0.0857 -1.7240
N 2.1702 2.4794 -0.6060
H -2.4309 0.4383 0.0301
H 0.8242 0.8844 -1.8770
H -2.9106 -1.2613 0.1699
H -1.4874 -1.7898 -1.8362
O -0.5634 -2.0888 0.8148
H -0.4179 0.4099 2.2174
C 2.3289 0.9716 1.5246
H -1.3692 1.2439 -2.1007
H 1.0819 -1.8831 2.1748
C -0.9825 0.2378 -2.2924
O 1.6351 -1.1156 2.3640
C -1.8984 -0.7931 -1.6699
C 2.2780 1.8518 0.3593
H -0.9428 0.0915 -3.3745
H 1.6865 -0.6918 0.3440
H 2.0268 1.5206 2.4162
H -0.1782 1.0872 0.6026
H 3.3488 0.6203 1.6701

Vibrational wavenumbers, cm⁻¹: 45, 62, 76, 85, 105, 149, 173, 203, 243, 286, 322, 351, 377, 399, 423, 467, 483, 547, 558, 597, 609, 819, 848, 879, 902, 917, 943, 949, 1034, 1042, 1072, 1082, 1111, 1124, 1153, 1190, 1207, 1232, 1256, 1286, 1298, 1313, 1339, 1346, 1382, 1387, 1404, 1446, 1457, 1468, 1480, 1482, 1488, 1528, 1752, 2294, 3007, 3032, 3045, 3047, 3049, 3059, 3074, 3102, 3110, 3117, 3128, 3761, 3806
Zero-point energy: 549.1 kJ/mol
Entropy at 298.15 K (vibrations below 60 cm^-1 counted as 60): 474.7 J/(mol K)
Rotational constants (GHz): 1.157, 0.754, 0.508

N#CC[C@@H](O)CC(=O)CCF, C7H10FNO2

21
N#CC[C@@H](O)CC(=O)CCF
H -1.2158 0.9277 -0.4123
H -0.8372 -0.4009 0.6721
H 1.8552 1.5548 3.3325
C 1.7836 0.9689 2.4187
C 0.8654 1.6255 1.4123
C -0.3671 -0.7901 -1.4099
C -2.3177 -2.1497 -0.7062
F 1.2631 -0.2753 2.7524
C 0.8214 0.7978 0.1442
H -2.3891 -0.5940 -2.0998
H 1.2693 2.6068 1.1605
O 0.0694 -0.1020 -2.5625
H 0.9500 0.2296 -2.3541
H 2.7733 0.8125 1.9944
H -0.1280 1.7484 1.8404
O 1.8202 0.6718 -0.5363
N -2.7760 -2.7285 0.1833
H 0.3278 -1.5979 -1.1605
C -1.7122 -1.3941 -1.7997
H -1.5713 -2.0490 -2.6574
C -0.4842 0.1377 -0.2120

Vibrational wavenumbers, cm⁻¹: 12, 40, 84, 90, 108, 140, 177, 251, 309, 340, 370, 414, 419, 452, 532, 564, 582, 644, 831, 843, 876, 921, 954, 978, 1038, 1059, 1074, 1100, 1137, 1154, 1193, 1233, 1259, 1275, 1292, 1341, 1346, 1392, 1410, 1419, 1433, 1460, 1474, 1481, 1521, 1759, 2300, 3021, 3030, 3063, 3071, 3075, 3076, 3122, 3126, 3139, 3775
Zero-point energy: 440.1 kJ/mol
Entropy at 298.15 K (vibrations below 60 cm^-1 counted as 60): 453.7 J/(mol K)
Rotational constants (GHz): 1.506, 0.632, 0.481

N#CC[C@@H](O)CC(=O)CCO, C7H11NO3

22
N#CC[C@@H](O)CC(=O)CCO
C -0.2860 0.6904 -0.0850
C 0.1119 -0.6561 0.4691
N -1.8161 2.4560 -2.9496
H 0.1951 3.3470 -0.6902
C -0.9452 -1.4336 1.2090
O 0.0313 -3.6335 0.8733
H -1.2020 -3.1948 2.4026
H -0.4832 1.3546 0.7624
H -1.3915 -0.7769 1.9611
O 1.9775 1.5415 -0.2604
H -1.2302 0.5805 -0.6245
C -0.8483 2.5713 -2.3281
H 0.9732 0.6251 -1.8162
O 1.2413 -1.0921 0.3252
H 0.3948 -2.4583 2.5406
H 1.1747 3.0654 -2.1247
C 0.3650 2.6610 -1.5201
C 0.7852 1.3000 -0.9752
C -0.4091 -2.7049 1.8421
H -1.7401 -1.6738 0.4980
H 0.8092 -3.2467 0.4629
H 2.2927 0.6779 0.0275

Vibrational wavenumbers, cm⁻¹: 35, 43, 83, 90, 121, 152, 184, 263, 285, 341, 369, 394, 430, 479, 484, 496, 549, 552, 684, 789, 853, 866, 914, 953, 973, 1019, 1052, 1087, 1096, 1110, 1137, 1184, 1222, 1247, 1274, 1292, 1341, 1348, 1401, 1404, 1413, 1429, 1439, 1444, 1459, 1482, 1512, 1745, 2300, 3022, 3031, 3031, 3037, 3072, 3076, 3084, 3112, 3126, 3783, 3820
Zero-point energy: 472.6 kJ/mol
Entropy at 298.15 K (vibrations below 60 cm^-1 counted as 60): 455.6 J/(mol K)
Rotational constants (GHz): 2.100, 0.496, 0.434